Calculated heats of reaction (isolated molecules, 298.15 K, ±0.6 kcal/mol)

reaction	type	heat of reaction (kcal/mol)	ΔG (kcal/mol)	log10 K
CC(=O)NC=CCF + C → CC=CNC(C)=O + CF	exchange of groups with methane	5.4	4.1	-3.0
CC(=O)NC=CCF + Br → CC(=O)NC(Br)CCF	addition of hydrogen bromide to the C=C bond	-16.9	-5.7	4.1
CC(=O)NC=CCF + ClCl → CC(=O)NC=CC(F)Cl + Cl	chlorination of a saturated carbon	-30.7	-30.1	22.1
CC(=O)NC=CCF + O → CC(=O)NC(O)CCF	addition of water to the C=C bond	-15.5	-3.4	2.5
CC(=O)NC=CCF + [H][H] → CC(=O)NCCCF	hydrogenation of the C=C bond	-27.1	-18.4	13.5
CC(=O)NC=CCF + Br → CC(=O)NCC(Br)CF	addition of hydrogen bromide to the C=C bond	-14.5	-3.5	2.6
CC(=O)NC=CCF + ClCl → O=C(CCl)NC=CCF + Cl	chlorination of a saturated carbon	-26.2	-25.4	18.6
CC(=O)NC=CCF + O → CC(=O)NCC(O)CF	addition of water to the C=C bond	-10.8	1.5	-1.1
CC(=O)NC=CCN + O → CC(=O)NC(O)CCN	addition of water to the C=C bond	-11.8	0.1	-0.1
CC(=O)NC=CCN + O → CC(=O)O + NC=CCN	hydrolysis of the C(=O)-N bond	4.9	3.8	-2.8
CC(=O)NC=CCN + C → CC + NCC=CNC=O	exchange of groups with methane	9.0	8.9	-6.5
CC(=O)NC=CCN + Br → CC(=O)NCC(Br)CN	addition of hydrogen bromide to the C=C bond	-16.6	-5.2	3.8
CC(=O)NC=CCN + C=CC=C → CC(=O)NC1CC=CCC1CN	Diels-Alder reaction with 1,3-butadiene	-37.9	-22.5	16.5
CC(=O)NC=CCN + Br → CC(=O)NC(Br)CCN	addition of hydrogen bromide to the C=C bond	-16.2	-5.2	3.8
CC(=O)NC=CCN + ClCl → NCC=CNC(=O)CCl + Cl	chlorination of a saturated carbon	-26.5	-25.5	18.7
CC(=O)NC=CS + O → CC(=O)O + NC=CS	hydrolysis of the C(=O)-N bond	3.1	2.0	-1.5
CC(=O)NC=CS + C → CC + O=CNC=CS	exchange of groups with methane	9.3	9.2	-6.7
CC(=O)NC=CS + ClCl → O=C(CCl)NC=CS + Cl	chlorination of a saturated carbon	-26.1	-25.2	18.4
CC(=O)NC=CS + Cl → CC(=O)NCC(S)Cl	addition of hydrogen chloride to the C=C bond	-9.2	1.6	-1.2
CC(=O)NC=CS + Br → CC(=O)NCC(S)Br	addition of hydrogen bromide to the C=C bond	-11.3	-0.4	0.3
CC(=O)NC=CS + O → CC(=O)NC(O)CS	addition of water to the C=C bond	-10.9	0.8	-0.6
CC(=O)NC=CS + C=CC=C → CC(=O)NC1CC=CCC1S	Diels-Alder reaction with 1,3-butadiene	-37.7	-22.5	16.5
CC(=O)NC=CS + BrBr → CC(=O)NC(Br)C(S)Br	addition of bromine to the C=C bond	-22.2	-10.5	7.7
CC(=O)NC=Cc1cccs1 + O → CC(=O)NCC(O)c1cccs1	addition of water to the C=C bond	-6.2	5.8	-4.3
CC(=O)NC=Cc1cccs1 + [H][H] → CC(=O)NCCc1cccs1	hydrogenation of the C=C bond	-23.5	-15.0	11.0
CC(=O)NC=Cc1cccs1 + ClCl → O=C(CCl)NC=Cc1cccs1 + Cl	chlorination of a saturated carbon	-26.1	-24.9	18.2
CC(=O)NC=Cc1cccs1 + C=CC=C → CC(=O)NC1CC=CCC1c1cccs1	Diels-Alder reaction with 1,3-butadiene	-35.5	-20.4	15.0
CC(=O)NC=Cc1cccs1 + O[N+](=O)[O-] → CC(=O)NC=Cc1sccc1[N+](=O)[O-] + O	nitration of the aromatic ring with nitric acid	-28.6	-27.3	20.0
CC(=O)NC=Cc1cccs1 + Cl → CC(=O)NCC(Cl)c1cccs1	addition of hydrogen chloride to the C=C bond	-8.0	2.5	-1.8
CC(=O)NC=Cc1cccs1 + Cl → CC(=O)NC(Cl)Cc1cccs1	addition of hydrogen chloride to the C=C bond	-10.4	0.4	-0.3
CC(=O)NC=Cc1cccs1 + BrBr → CC(=O)NC(Br)C(Br)c1cccs1	addition of bromine to the C=C bond	-22.2	-10.6	7.8